Computed bonds broken and formed (isolated molecules, 298.15 K, bond dissociation enthalpies in kJ/mol, from a machine-learned potential, ±2 kJ/mol):

CS(=O)(=O)c1ncno1 + hydrogen peroxide, OO -> CS(=O)(=O)O + Oc1ncno1; broken S-C in CS(=O)(=O)c1ncno1 328.6, O-O in hydrogen peroxide, OO 209.5; formed S-O in CS(=O)(=O)O 378.3, C-O in Oc1ncno1 514.3; ΔH 538.1 - 892.6 = -354.5 kJ/mol